# Bond lengths and angles, computed (gas phase, atoms numbered as in the SMILES, hydrogens last)

## C1CS[C@@H]2C[C@@H]3NCCC[C@H]3NCC[C@H]2C1

bond: length (Å)
C1-C2: 1.516
C2-S3: 1.801
S3-C4: 1.823
C4-C5: 1.534
C5-C6: 1.530
C6-N7: 1.466
N7-C8: 1.460
C8-C9: 1.526
C9-C10: 1.526
C10-C11: 1.529
C11-N12: 1.457
N12-C13: 1.455
C13-C14: 1.529
C14-C15: 1.541
C15-C16: 1.535
C16-C1: 1.521
C15-C4: 1.538
C11-C6: 1.535

angle: value (degrees)
C2-C1-C16: 111.5
C1-C2-S3: 111.3
C2-S3-C4: 100.3
S3-C4-C5: 103.1
S3-C4-C15: 112.0
C5-C4-C15: 117.3
C4-C5-C6: 116.7
C5-C6-N7: 110.2
C5-C6-C11: 111.8
N7-C6-C11: 111.1
C6-N7-C8: 112.0
N7-C8-C9: 114.1
C8-C9-C10: 110.3
C9-C10-C11: 109.8

## CP(C)COCOCOC(F)(F)F

bond: length (Å)
C1-P2: 1.834
P2-C3: 1.836
P2-C4: 1.841
C4-O5: 1.426
O5-C6: 1.390
C6-O7: 1.417
O7-C8: 1.384
C8-O9: 1.433
O9-C10: 1.345
C10-F11: 1.323
C10-F12: 1.334
C10-F13: 1.335

angle: value (degrees)
C1-P2-C3: 99.7
C1-P2-C4: 99.3
C3-P2-C4: 99.1
P2-C4-O5: 112.2
C4-O5-C6: 113.1
O5-C6-O7: 112.5
C6-O7-C8: 113.6
O7-C8-O9: 113.0
C8-O9-C10: 117.0
O9-C10-F11: 108.1
O9-C10-F12: 112.6
O9-C10-F13: 112.8
F11-C10-F12: 107.7
F11-C10-F13: 108.4

## CO[C@@](O)(C[N+](=O)[O-])OC(F)(F)F

bond: length (Å)
C1-O2: 1.430
O2-C3: 1.369
C3-O4: 1.372
C3-C5: 1.529
C5-N6: 1.492
N6=O7: 1.212
N6-O8: 1.230
C3-O9: 1.432
O9-C10: 1.352
C10-F11: 1.336
C10-F12: 1.324
C10-F13: 1.324

angle: value (degrees)
C1-O2-C3: 114.9
O2-C3-O4: 114.5
O2-C3-C5: 105.6
O2-C3-O9: 106.6
O4-C3-C5: 114.2
O4-C3-O9: 108.3
C5-C3-O9: 107.1
C3-C5-N6: 110.6
C5-N6-O7: 118.0
C5-N6-O8: 117.0
O7-N6-O8: 125.0
C3-O9-C10: 120.8
O9-C10-F11: 112.8
O9-C10-F12: 113.1

## COOC(=O)C[Si](C)(C)C

bond: length (Å)
C1-O2: 1.419
O2-O3: 1.440
O3-C4: 1.374
C4=O5: 1.198
C4-C6: 1.489
C6-Si7: 1.900
Si7-C8: 1.861
Si7-C9: 1.865
Si7-C10: 1.863

angle: value (degrees)
C1-O2-O3: 106.7
O2-O3-C4: 110.9
O3-C4-O5: 124.0
O3-C4-C6: 108.7
O5-C4-C6: 127.2
C4-C6-Si7: 110.3
C6-Si7-C8: 108.5
C6-Si7-C9: 107.4
C6-Si7-C10: 108.2
C8-Si7-C9: 111.1
C8-Si7-C10: 110.7
C9-Si7-C10: 110.8

## CO[C@@H]1CCCC[C@@H]1C=O

bond: length (Å)
C1-O2: 1.410
O2-C3: 1.420
C3-C4: 1.525
C4-C5: 1.525
C5-C6: 1.525
C6-C7: 1.524
C7-C8: 1.522
C8-C9: 1.508
C9=O10: 1.205
C8-C3: 1.525

angle: value (degrees)
C1-O2-C3: 113.5
O2-C3-C4: 112.7
O2-C3-C8: 105.7
C4-C3-C8: 110.8
C3-C4-C5: 111.5
C4-C5-C6: 110.8
C5-C6-C7: 111.0
C6-C7-C8: 110.7
C7-C8-C9: 112.9
C7-C8-C3: 112.2
C9-C8-C3: 109.2
C8-C9-O10: 124.7

## CO[C@@H]1CCCC[C@H]1C=O

bond: length (Å)
C1-O2: 1.411
O2-C3: 1.418
C3-C4: 1.523
C4-C5: 1.525
C5-C6: 1.523
C6-C7: 1.523
C7-C8: 1.523
C8-C9: 1.510
C9=O10: 1.209
C8-C3: 1.530

angle: value (degrees)
C1-O2-C3: 113.6
O2-C3-C4: 112.4
O2-C3-C8: 107.0
C4-C3-C8: 110.7
C3-C4-C5: 111.4
C4-C5-C6: 110.9
C5-C6-C7: 110.7
C6-C7-C8: 111.5
C7-C8-C9: 112.0
C7-C8-C3: 111.3
C9-C8-C3: 110.1
C8-C9-O10: 123.6